**Vibrations (calculated, isolated molecules, harmonic)**

C=Cc1ccc(CCO)c(F)c1COc1ccc2cncnc2c1, C19H17FN2O2:

Frequencies (harmonic, cm-1): 22, 39, 55, 75, 82, 91, 104, 132, 143, 156, 187, 191, 218, 230, 292, 301, 314, 321, 328, 378, 386, 402, 439, 448, 475, 482, 506, 535, 538, 548, 561, 578, 601, 626, 645, 683, 698, 710, 721, 731, 794, 798, 808, 829, 839, 879, 885, 890, 934, 941, 948, 959, 970, 975, 981, 1006, 1009, 1011, 1040, 1048, 1063, 1080, 1103, 1112, 1146, 1188, 1197, 1206, 1225, 1237, 1275, 1278, 1283, 1289, 1292, 1303, 1327, 1340, 1349, 1376, 1390, 1400, 1406, 1416, 1446, 1454, 1457, 1470, 1484, 1492, 1518, 1522, 1527, 1531, 1612, 1618, 1626, 1665, 1669, 1680, 3024, 3044, 3076, 3077, 3102, 3125, 3151, 3152, 3169, 3185, 3186, 3190, 3202, 3211, 3245, 3250, 3663
Zero-point energy: 853.1 kJ/mol
Entropy at 298.15 K (vibrations below 60 cm^-1 counted as 60): 607.7 J/(mol K)
Rotational constants (GHz): 0.305, 0.237, 0.167

C=Cc1ccc(CCc2conc2OC)c2c1[C@H](C(=O)OC)C2, C18H19NO4:

Frequencies (harmonic, cm-1): 7, 19, 22, 41, 56, 63, 72, 80, 104, 119, 150, 164, 172, 188, 191, 212, 236, 253, 271, 294, 309, 339, 361, 372, 445, 455, 460, 483, 522, 553, 579, 585, 618, 634, 652, 669, 689, 717, 736, 743, 763, 816, 834, 838, 849, 910, 922, 925, 942, 943, 961, 965, 971, 990, 1011, 1028, 1048, 1056, 1066, 1084, 1132, 1143, 1150, 1170, 1186, 1187, 1190, 1197, 1221, 1221, 1234, 1252, 1258, 1268, 1292, 1302, 1313, 1316, 1339, 1357, 1374, 1382, 1423, 1458, 1466, 1471, 1477, 1479, 1486, 1495, 1496, 1501, 1507, 1511, 1535, 1566, 1618, 1670, 1680, 1686, 1781, 3044, 3047, 3053, 3064, 3068, 3090, 3101, 3105, 3131, 3135, 3145, 3152, 3156, 3159, 3175, 3185, 3187, 3246, 3263
Zero-point energy: 890.3 kJ/mol
Entropy at 298.15 K (vibrations below 60 cm^-1 counted as 60): 650.1 J/(mol K)
Rotational constants (GHz): 0.391, 0.213, 0.166

C=Cc1ccc(CCn2nnc(CC)n2)c(C(C)(C)C)c1, C17H24N4:

Frequencies (harmonic, cm-1): 15, 20, 25, 27, 43, 67, 78, 112, 127, 136, 169, 188, 207, 213, 242, 257, 276, 298, 304, 332, 340, 360, 366, 384, 411, 413, 439, 441, 489, 516, 555, 569, 574, 657, 705, 707, 711, 755, 761, 776, 788, 796, 821, 836, 862, 917, 922, 928, 946, 950, 961, 977, 991, 1017, 1017, 1044, 1046, 1051, 1055, 1057, 1085, 1094, 1103, 1108, 1150, 1178, 1221, 1230, 1235, 1241, 1244, 1276, 1288, 1303, 1309, 1322, 1337, 1342, 1350, 1376, 1392, 1401, 1406, 1414, 1416, 1422, 1433, 1444, 1468, 1482, 1487, 1488, 1494, 1499, 1506, 1508, 1510, 1515, 1527, 1534, 1541, 1552, 1610, 1651, 1682, 3032, 3035, 3039, 3046, 3063, 3069, 3095, 3102, 3104, 3112, 3112, 3114, 3128, 3134, 3135, 3150, 3150, 3154, 3157, 3160, 3171, 3197, 3213, 3247
Zero-point energy: 1017.7 kJ/mol
Entropy at 298.15 K (vibrations below 60 cm^-1 counted as 60): 633.4 J/(mol K)
Rotational constants (GHz): 0.582, 0.135, 0.115

C=Cc1ccc(CNC(=O)O)c(Cl)c1F, C10H9ClFNO2:

Frequencies (harmonic, cm-1): 34, 36, 52, 67, 105, 126, 181, 183, 230, 266, 284, 332, 351, 372, 446, 476, 492, 506, 532, 538, 554, 617, 647, 662, 690, 752, 784, 798, 844, 863, 898, 936, 974, 998, 1022, 1050, 1063, 1135, 1162, 1194, 1202, 1270, 1297, 1303, 1322, 1343, 1359, 1402, 1453, 1469, 1483, 1523, 1565, 1606, 1656, 1682, 1804, 3088, 3144, 3157, 3191, 3194, 3209, 3249, 3645, 3819
Zero-point energy: 464.7 kJ/mol
Entropy at 298.15 K (vibrations below 60 cm^-1 counted as 60): 502.9 J/(mol K)
Rotational constants (GHz): 0.822, 0.340, 0.269

C=Cc1ccc(Cl)c(/C=C/NCc2ccnnc2)c1, C15H14ClN3:

Frequencies (harmonic, cm-1): 16, 18, 37, 42, 72, 93, 119, 140, 176, 198, 221, 236, 265, 288, 331, 348, 372, 381, 405, 448, 454, 466, 509, 524, 552, 618, 654, 668, 678, 690, 743, 759, 785, 820, 831, 840, 843, 905, 922, 945, 957, 964, 970, 989, 1000, 1011, 1015, 1046, 1056, 1070, 1091, 1118, 1159, 1179, 1184, 1221, 1239, 1255, 1284, 1300, 1312, 1316, 1335, 1342, 1347, 1379, 1416, 1446, 1460, 1476, 1483, 1509, 1532, 1600, 1604, 1636, 1641, 1680, 1701, 3032, 3088, 3152, 3159, 3165, 3174, 3183, 3187, 3190, 3195, 3208, 3211, 3245, 3664
Zero-point energy: 679.4 kJ/mol
Entropy at 298.15 K (vibrations below 60 cm^-1 counted as 60): 562.9 J/(mol K)
Rotational constants (GHz): 0.661, 0.181, 0.151

C=Cc1ccc(Cl)c(/C=C\NCc2ccnnc2)c1, C15H14ClN3:

Frequencies (harmonic, cm-1): 20, 27, 36, 57, 68, 80, 125, 139, 166, 184, 240, 271, 297, 307, 328, 364, 374, 388, 444, 478, 492, 511, 545, 566, 609, 644, 665, 677, 706, 727, 747, 758, 774, 792, 835, 844, 878, 916, 928, 943, 948, 954, 967, 970, 994, 1013, 1015, 1052, 1068, 1077, 1091, 1128, 1152, 1161, 1172, 1186, 1229, 1241, 1250, 1289, 1307, 1311, 1329, 1332, 1367, 1407, 1415, 1446, 1460, 1482, 1486, 1493, 1518, 1597, 1604, 1630, 1641, 1679, 1697, 3055, 3110, 3152, 3159, 3162, 3168, 3173, 3183, 3186, 3196, 3200, 3211, 3250, 3560
Zero-point energy: 681.1 kJ/mol
Entropy at 298.15 K (vibrations below 60 cm^-1 counted as 60): 557.6 J/(mol K)
Rotational constants (GHz): 0.542, 0.233, 0.181